**Geometry, calculated (isolated molecules, Å, at the energy minimum)**

20
C9H8OS2
H 1.0518 1.6744 -2.5626
O -0.4999 -0.7685 -0.2360
H 0.7098 -0.8062 -1.9163
C 1.2436 0.7878 -0.6100
S 1.7439 1.3188 0.9456
H 2.4170 3.6563 1.0486
H -3.0157 -1.1526 -0.0119
C -1.0776 -1.9602 -0.3159
C -2.0402 -1.4446 3.0243
C 1.7905 3.0183 -0.9610
C 0.7960 -0.6064 -0.8490
H -1.8984 -1.2533 4.0587
H 1.4667 -1.3487 -0.4171
C 1.3214 1.8017 -1.5247
S -0.4949 -3.2625 -1.0995
H -2.8909 -2.8916 0.2879
H 1.9224 3.9342 -1.5149
C 2.0561 2.8993 0.3735
C -2.2064 -1.6607 1.8516
C -2.3952 -1.9357 0.4287
SMILES: C#CCC(=S)OCc1cccs1